## Calculated bond lengths and angles (isolated molecules, atoms numbered as in the SMILES, hydrogens last)

### c1cnc([C@@H]2CO2)c([C@H]2CO2)c1

bond	length (Å)
C1:C2	1.387
C2:N3	1.337
N3:C4	1.334
C4-C5	1.492
C5-C6	1.455
C6-O7	1.435
C4:C8	1.400
C8-C9	1.486
C9-C10	1.468
C10-O11	1.427
C8:C12	1.388
C12:C1	1.389
O7-C5	1.436
O11-C9	1.426
C1-H13	1.080
C2-H14	1.082
C5-H15	1.085
C6-H16	1.081
C6-H17	1.081
C9-H18	1.083
C10-H19	1.083
C10-H20	1.082
C12-H21	1.081

angle	value (degrees)
C2-C1-C12	118.6
C1-C2-N3	123.4
C2-N3-C4	117.6
N3-C4-C5	116.8
N3-C4-C8	123.3
C5-C4-C8	119.9
C4-C5-C6	120.6
C4-C5-O7	116.0
C6-C5-O7	59.5
C5-C6-O7	59.6
C6-O7-C5	60.9
C4-C8-C9	120.5
C4-C8-C12	118.2
C9-C8-C12	121.3

### CS(=O)(=O)[C@@H]1CCC=C1CC(=O)O

bond	length (Å)
C1-S2	1.765
S2=O3	1.439
S2=O4	1.435
S2-C5	1.792
C5-C6	1.538
C6-C7	1.541
C7-C8	1.501
C8=C9	1.336
C9-C10	1.495
C10-C11	1.512
C11=O12	1.204
C11-O13	1.342
C9-C5	1.508
C1-H14	1.087
C1-H15	1.087
C1-H16	1.088
C5-H17	1.093
C6-H18	1.088
C6-H19	1.088
C7-H20	1.093
C7-H21	1.089
C8-H22	1.081
C10-H23	1.088
C10-H24	1.092
O13-H25	0.966

angle	value (degrees)
C1-S2-O3	108.1
C1-S2-O4	108.3
C1-S2-C5	105.2
O3-S2-O4	119.6
O3-S2-C5	106.8
O4-S2-C5	107.8
S2-C5-C6	113.6
S2-C5-C9	112.6
C6-C5-C9	104.5
C5-C6-C7	105.5
C6-C7-C8	103.3
C7-C8-C9	113.0
C8-C9-C10	126.7
C8-C9-C5	110.5

### COC(=O)C(=O)Cc1ccc(C)cc1

bond	length (Å)
C1-O2	1.434
O2-C3	1.325
C3=O4	1.206
C3-C5	1.536
C5=O6	1.205
C5-C7	1.508
C7-C8	1.511
C8:C9	1.394
C9:C10	1.389
C10:C11	1.395
C11-C12	1.502
C11:C13	1.394
C13:C14	1.390
C14:C8	1.393
C1-H15	1.083
C1-H16	1.086
C1-H17	1.087
C7-H18	1.087
C7-H19	1.088
C9-H20	1.083
C10-H21	1.082
C12-H22	1.088
C12-H23	1.088
C12-H24	1.091
C13-H25	1.082
C14-H26	1.082

angle	value (degrees)
C1-O2-C3	114.2
O2-C3-O4	125.4
O2-C3-C5	112.2
O4-C3-C5	122.3
C3-C5-O6	120.7
C3-C5-C7	114.6
O6-C5-C7	124.7
C5-C7-C8	108.6
C7-C8-C9	119.9
C7-C8-C14	121.4
C9-C8-C14	118.7
C8-C9-C10	120.6
C9-C10-C11	121.0
C10-C11-C12	120.9

### C1CNC[C@@H]2CCNCN[C@H]2C1

bond	length (Å)
C1-C2	1.522
C2-N3	1.455
N3-C4	1.461
C4-C5	1.534
C5-C6	1.534
C6-C7	1.534
C7-N8	1.460
N8-C9	1.442
C9-N10	1.461
N10-C11	1.462
C11-C12	1.531
C12-C1	1.528
C11-C5	1.541
C1-H13	1.092
C1-H14	1.091
C2-H15	1.091
C2-H16	1.102
N3-H17	1.011
C4-H18	1.102
C4-H19	1.090
C5-H20	1.093
C6-H21	1.093
C6-H22	1.093
C7-H23	1.090
C7-H24	1.093
N8-H25	1.010
C9-H26	1.099
C9-H27	1.090
N10-H28	1.012
C11-H29	1.104
C12-H30	1.093
C12-H31	1.093

angle	value (degrees)
C2-C1-C12	112.7
C1-C2-N3	113.0
C2-N3-C4	115.7
N3-C4-C5	111.8
C4-C5-C6	111.6
C4-C5-C11	112.8
C6-C5-C11	110.2
C5-C6-C7	114.4
C6-C7-N8	117.0
C7-N8-C9	116.3
N8-C9-N10	113.4
C9-N10-C11	116.2
N10-C11-C12	108.2
N10-C11-C5	110.2

### C[C@@H](C(=O)NCCl)C(C)(C)C

bond	length (Å)
C1-C2	1.527
C2-C3	1.517
C3=O4	1.215
C3-N5	1.377
N5-C6	1.414
C6-Cl7	1.810
C2-C8	1.555
C8-C9	1.528
C8-C10	1.529
C8-C11	1.529
C1-H12	1.090
C1-H13	1.087
C1-H14	1.088
C2-H15	1.095
N5-H16	1.005
C6-H17	1.083
C6-H18	1.082
C9-H19	1.090
C9-H20	1.088
C9-H21	1.091
C10-H22	1.093
C10-H23	1.090
C10-H24	1.090
C11-H25	1.089
C11-H26	1.091
C11-H27	1.092

angle	value (degrees)
C1-C2-C3	108.2
C1-C2-C8	114.4
C3-C2-C8	111.0
C2-C3-O4	123.3
C2-C3-N5	115.3
O4-C3-N5	121.3
C3-N5-C6	120.6
N5-C6-Cl7	112.8
C2-C8-C9	112.0
C2-C8-C10	109.4
C2-C8-C11	108.7
C9-C8-C10	109.1
C9-C8-C11	109.4
C10-C8-C11	108.3

### C[C@@H]1CC[C@@H]2[C@@]1(Br)CCCC[C@@]2(C=O)O[C@@H]1CCS1

bond	length (Å)
C1-C2	1.517
C2-C3	1.523
C3-C4	1.522
C4-C5	1.539
C5-C6	1.560
C6-Br7	1.996
C6-C8	1.528
C8-C9	1.533
C9-C10	1.523
C10-C11	1.524
C11-C12	1.529
C12-C13	1.534
C13=O14	1.204
C12-O15	1.437
O15-C16	1.397
C16-C17	1.524
C17-C18	1.536
C18-S19	1.833
C6-C2	1.552
S19-C16	1.860
C12-C5	1.532
C1-H20	1.090
C1-H21	1.088
C1-H22	1.090
C2-H23	1.096
C3-H24	1.093
C3-H25	1.089
C4-H26	1.086
C4-H27	1.092
C5-H28	1.091
C8-H29	1.089
C8-H30	1.092
C9-H31	1.091
C9-H32	1.093
C10-H33	1.090
C10-H34	1.092
C11-H35	1.091
C11-H36	1.093
C13-H37	1.106
C16-H38	1.089
C17-H39	1.089
C17-H40	1.088
C18-H41	1.085
C18-H42	1.087

angle	value (degrees)
C1-C2-C3	115.3
C1-C2-C6	117.9
C3-C2-C6	104.8
C2-C3-C4	102.3
C3-C4-C5	102.1
C4-C5-C6	104.7
C4-C5-C12	115.9
C6-C5-C12	118.2
C5-C6-Br7	107.1
C5-C6-C8	119.0
C5-C6-C2	104.9
Br7-C6-C8	104.7
Br7-C6-C2	109.5
C8-C6-C2	111.4